Reaction enthalpies from bond strengths, calculated (isolated molecules, 298.15 K, bond dissociation enthalpies in kJ/mol, ±2 kJ/mol):

O=[N+]([O-])Cc1nnns1 + ClCl (chlorine) -> Clc1nnns1 + O=[N+]([O-])CCl; broken C-C in O=[N+]([O-])Cc1nnns1 432.4, Cl-Cl in ClCl (chlorine) 242.0; formed C-Cl in Clc1nnns1 394.2, C-Cl in O=[N+]([O-])CCl 322.9; ΔH 674.4 - 717.1 = -42.7 kJ/mol

COCOCF + [H][H] (hydrogen) -> CO (methanol) + COCF; broken O-C in COCOCF 376.6, H-H in [H][H] (hydrogen) 435.4; formed O-H in CO (methanol) 438.1, C-H in COCF 411.0; ΔH 812.0 - 849.1 = -37.1 kJ/mol